**Computed conformers of O=C[C@H]1COCCC[C@@H]1C/C=N/O (gas phase, atoms numbered as in the SMILES, hydrogens last, ±0.4 kJ/mol)**

conformer: shape, ΔE (kJ/mol)
1: O1-C2-C3-C4 -135°; C8-C9-C10-C11 -67°; C9-C10-C11-N12 -106°; C11-N12-O13-H28 178°, 0.00
2: O1-C2-C3-C4 138°; C8-C9-C10-C11 70°; C9-C10-C11-N12 -112°; C11-N12-O13-H28 179°, 2.14
3: O1-C2-C3-C4 -116°; C8-C9-C10-C11 177°; C9-C10-C11-N12 111°; C11-N12-O13-H28 -178°, 2.26
4: O1-C2-C3-C4 -123°; C8-C9-C10-C11 -58°; C9-C10-C11-N12 111°; C11-N12-O13-H28 -178°, 7.25
5: O1-C2-C3-C4 -129°; C8-C9-C10-C11 72°; C9-C10-C11-N12 5°; C11-N12-O13-H28 -179°, 7.70